## Computed conformers (gas phase, atoms numbered as in the SMILES, hydrogens last, ±0.4 kJ/mol)

### CCO[C@H](C(N)=O)c1c(/N=N/c2ncc(S(N)(=O)=O)o2)nsc1F

conformer: shape | energy above the lowest (kJ/mol)
1: C1-C2-O3-C4 176°; C2-O3-C4-C5 -162°; O3-C4-C5-N6 7°; C4-C5-N6-H31 -9°; O3-C4-C8-C9 82°; hydrogen bond N6-H···O19 2.08 Å; hydrogen bond N17-H···O7 2.02 Å | 0.00
2: C1-C2-O3-C4 178°; C2-O3-C4-C5 -164°; O3-C4-C5-N6 11°; C4-C5-N6-H31 -14°; O3-C4-C8-C9 74° | 11.75
3: C1-C2-O3-C4 178°; C2-O3-C4-C5 -71°; O3-C4-C5-N6 -29°; C4-C5-N6-H31 -18°; O3-C4-C8-C9 50°; hydrogen bond N6-H···N10 2.30 Å | 17.10
4: C1-C2-O3-C4 175°; C2-O3-C4-C5 -165°; O3-C4-C5-N6 13°; C4-C5-N6-H31 -9°; O3-C4-C8-C9 -103° | 20.33
5: C1-C2-O3-C4 -69°; C2-O3-C4-C5 -143°; O3-C4-C5-N6 6°; C4-C5-N6-H31 -178°; O3-C4-C8-C9 -155° | 26.82

### CCO[C@H](C(N)=O)c1c(/N=N\c2ncc(S(N)(=O)=O)o2)nsc1F

1: C1-C2-O3-C4 176°; C2-O3-C4-C5 -169°; O3-C4-C5-N6 2°; C4-C5-N6-H31 -3°; O3-C4-C8-C9 -110°; hydrogen bond N17-H···O7 1.90 Å | 0.00
2: C1-C2-O3-C4 179°; C2-O3-C4-C5 -92°; O3-C4-C5-N6 -3°; C4-C5-N6-H31 -165°; O3-C4-C8-C9 37°; hydrogen bond N6-H···O19 2.17 Å; hydrogen bond N17-H···O7 1.83 Å | 1.63
3: C1-C2-O3-C4 -68°; C2-O3-C4-C5 -143°; O3-C4-C5-N6 -3°; C4-C5-N6-H31 -177°; O3-C4-C8-C9 -125°; hydrogen bond N17-H···O7 1.91 Å | 5.59
4: C1-C2-O3-C4 -79°; C2-O3-C4-C5 -93°; O3-C4-C5-N6 -7°; C4-C5-N6-H31 -176°; O3-C4-C8-C9 -95°; hydrogen bond N17-H···O7 2.00 Å | 25.28

### NC[C@H](CB(O)O)C1CC1

1: H11-N1-C2-C3 -56°; N1-C2-C3-C4 -62°; C2-C3-C4-B5 175°; C3-C4-B5-O6 119°; C4-B5-O6-H18 -2° | 0.00
2: H11-N1-C2-C3 173°; N1-C2-C3-C4 -49°; C2-C3-C4-B5 67°; C3-C4-B5-O6 -143°; C4-B5-O6-H18 10° | 2.12
3: H11-N1-C2-C3 172°; N1-C2-C3-C4 -61°; C2-C3-C4-B5 -66°; C3-C4-B5-O6 -175°; C4-B5-O6-H18 0° | 2.21

### COC(=O)/C=C/OP(=O)(O)O

1: C1-O2-C3-O4 0°; O2-C3-C5-C6 -179°; C5-C6-O7-P8 -167°; C6-O7-P8-O9 -40°; O7-P8-O10-H17 -154° | 0.00
2: C1-O2-C3-O4 1°; O2-C3-C5-C6 1°; C5-C6-O7-P8 168°; C6-O7-P8-O9 34°; O7-P8-O10-H17 -92° | 1.27
3: C1-O2-C3-O4 0°; O2-C3-C5-C6 -179°; C5-C6-O7-P8 -16°; C6-O7-P8-O9 54°; O7-P8-O10-H17 149° | 1.69
4: C1-O2-C3-O4 0°; O2-C3-C5-C6 179°; C5-C6-O7-P8 -172°; C6-O7-P8-O9 -27°; O7-P8-O10-H17 85° | 4.68
5: C1-O2-C3-O4 0°; O2-C3-C5-C6 1°; C5-C6-O7-P8 -177°; C6-O7-P8-O9 179°; O7-P8-O10-H17 98° | 6.24

### COC(=O)/C=C\OP(=O)(O)O

1: C1-O2-C3-O4 0°; O2-C3-C5-C6 -156°; C5-C6-O7-P8 -106°; C6-O7-P8-O9 -48°; O7-P8-O10-H17 9°; hydrogen bond O10-H···O4 1.71 Å | 0.00
2: C1-O2-C3-O4 2°; O2-C3-C5-C6 171°; C5-C6-O7-P8 -59°; C6-O7-P8-O9 -13°; O7-P8-O10-H17 -60°; hydrogen bond O10-H···O4 1.80 Å | 2.54
3: C1-O2-C3-O4 0°; O2-C3-C5-C6 -177°; C5-C6-O7-P8 175°; C6-O7-P8-O9 25°; O7-P8-O10-H17 -64° | 22.84
4: C1-O2-C3-O4 0°; O2-C3-C5-C6 -179°; C5-C6-O7-P8 -165°; C6-O7-P8-O9 -41°; O7-P8-O10-H17 -146° | 22.94

### CS(=O)(=O)/C=C/c1nnnc(F)c1N

1: C1-S2-C5-C6 -118°; C5-C6-C7-N8 -13°; C11-C13-N14-H20 159° | 0.00
2: C1-S2-C5-C6 118°; C5-C6-C7-N8 8°; C11-C13-N14-H20 168° | 1.11
3: C1-S2-C5-C6 -112°; C5-C6-C7-N8 -150°; C11-C13-N14-H20 -17° | 5.66